# Torsional energies of CS[N@@]1C[C@@H]1F (computed, isolated molecules, the rest relaxed at each angle, atoms numbered as in the SMILES, hydrogens last, ±0.004 eV)

C1-S2-N3-C4 angle (degrees)	torsional energy (eV)
0	0.145
30	0.195
60	0.091
90	0.017
120	0.003
150	0.001
180	0.000
210	0.025
240	0.136
270	0.193
300	0.108
330	0.084